## Enthalpies of homolysis (calculated, gas phase, 298.15 K, machine-learned potential, ±1.8 kJ/mol)

### OB(O)C1C=CCC1

bond: radicals formed; enthalpy of homolysis (kJ/mol)
B-O: [OH] + O[B]C1C=CCC1; 628
C-H: OB(O)C1C=[C]CC1 + [H]; 476
C-H: OB(O)C1[C]=CCC1 + [H]; 474
O-H: [O]B(O)C1C=CCC1 + [H]; 469
C-H: OB(O)C1[CH]CC=C1 + [H]; 400
C-B: O[B]O + [CH]1C=CCC1; 362
C-H: OB(O)C1C=C[CH]C1 + [H]; 351
C-H: OB(O)[C]1C=CCC1 + [H]; 328

### OC1=CCCC1

C-H: OC1=[C]CCC1 + [H]; 482
C-O: [OH] + [C]1=CCCC1; 475
C-H: OC1=CC[CH]C1 + [H]; 405
C-H: OC1=CCC[CH]1 + [H]; 359
C-H: OC1=C[CH]CC1 + [H]; 357
O-H: [O]C1=CCCC1 + [H]; 335